Enthalpies of homolysis (computed, isolated molecules, 298.15 K, ±0.5 kcal/mol):

**FC(F)(F)c1nc(Cl)co1**

bond: radicals formed, enthalpy of homolysis (kcal/mol)
- C-F: fluorine atom ([F]) + F[C](F)c1nc(Cl)co1, 125.4
- C-H: FC(F)(F)c1nc(Cl)[c]o1 + hydrogen atom ([H]), 123.7
- C-C: F[C](F)F + Clc1co[c]n1, 110.7
- C-Cl: FC(F)(F)c1n[c]co1 + chlorine atom ([Cl]), 100.0

**Fc1coc(-c2ccccc2)n1**

- C-F: fluorine atom ([F]) + [c]1coc(-c2ccccc2)n1, 129.4
- C-C: Fc1co[c]n1 + phenyl radical ([c]1ccccc1), 129.0
- C-H: Fc1[c]oc(-c2ccccc2)n1 + hydrogen atom ([H]), 123.6
- C-H: Fc1coc(-c2[c]cccc2)n1 + hydrogen atom ([H]), 113.9
- C-H: Fc1coc(-c2c[c]ccc2)n1 + hydrogen atom ([H]), 113.1
- C-H: Fc1coc(-c2cc[c]cc2)n1 + hydrogen atom ([H]), 113.0

**Fc1coc(Br)n1**

- C-F: fluorine atom ([F]) + Brc1n[c]co1, 129.1
- C-H: Fc1[c]oc(Br)n1 + hydrogen atom ([H]), 123.9
- C-Br: Fc1co[c]n1 + bromine atom ([Br]), 84.2

**Fc1coc(C2CC2)n1**

- C-F: fluorine atom ([F]) + [c]1coc(C2CC2)n1, 129.5
- C-C: Fc1co[c]n1 + [CH]1CC1, 124.1
- C-H: Fc1[c]oc(C2CC2)n1 + hydrogen atom ([H]), 123.6
- C-H: Fc1coc(C2[CH]C2)n1 + hydrogen atom ([H]), 109.2
- C-H: Fc1coc([C]2CC2)n1 + hydrogen atom ([H]), 99.7

**Fc1coc(Cl)n1**

- C-F: fluorine atom ([F]) + Clc1n[c]co1, 129.1
- C-H: Fc1[c]oc(Cl)n1 + hydrogen atom ([H]), 124.0
- C-Cl: Fc1co[c]n1 + chlorine atom ([Cl]), 99.7